**Calculated vibrations (gas phase, harmonic)**

**C=C(/C=C\C(=O)O)C(C)C, C8H12O2**

Vibrational wavenumbers, cm⁻¹: 26, 42, 74, 129, 184, 229, 252, 282, 305, 332, 373, 416, 477, 510, 602, 622, 703, 719, 762, 794, 838, 876, 915, 931, 940, 973, 986, 1008, 1122, 1141, 1158, 1186, 1219, 1281, 1332, 1334, 1385, 1404, 1415, 1434, 1464, 1496, 1500, 1511, 1520, 1661, 1703, 1799, 3029, 3034, 3056, 3104, 3109, 3112, 3123, 3145, 3153, 3206, 3244, 3776
Zero-point energy: 487.2 kJ/mol
Entropy at 298.15 K (vibrations below 60 cm^-1 counted as 60): 432.2 J/(mol K)
Rotational constants (GHz): 2.170, 0.796, 0.764

**C=C(/C=C/C(=O)O)CC, C7H10O2**

Vibrational wavenumbers, cm⁻¹: 55, 84, 111, 153, 192, 231, 279, 319, 371, 474, 533, 540, 603, 662, 689, 771, 808, 812, 886, 933, 965, 993, 1015, 1034, 1099, 1114, 1160, 1268, 1293, 1305, 1320, 1387, 1410, 1421, 1453, 1489, 1509, 1519, 1658, 1688, 1796, 3026, 3044, 3057, 3119, 3124, 3157, 3166, 3214, 3251, 3776
Zero-point energy: 414.7 kJ/mol
Entropy at 298.15 K (vibrations below 60 cm^-1 counted as 60): 405.4 J/(mol K)
Rotational constants (GHz): 3.940, 0.701, 0.600